# Vibrations of CC(=O)C/C=C(/C)NC(C)=O, C8H13NO2 (calculated, gas phase, harmonic)

Frequencies (harmonic, cm-1): 35, 49, 71, 80, 116, 123, 143, 186, 204, 268, 284, 362, 386, 433, 502, 533, 558, 605, 634, 648, 716, 775, 823, 830, 908, 983, 994, 1031, 1048, 1058, 1069, 1071, 1102, 1180, 1247, 1271, 1304, 1320, 1383, 1398, 1407, 1430, 1469, 1477, 1478, 1484, 1488, 1492, 1497, 1572, 1712, 1751, 1770, 3044, 3052, 3054, 3056, 3114, 3116, 3129, 3131, 3149, 3167, 3167, 3198, 3519
Zero-point energy: 5.496 eV
Entropy at 298.15 K (vibrations below 60 cm^-1 counted as 60): 472.8 J/(mol K)
Rotational constants (GHz): 1.758, 0.684, 0.535